Calculated positions (Å) and forces (kcal/mol/Å, ±0.2), a distorted molecule. Atoms in the order of the SMILES, hydrogens last

N/C=N/C(=O)C[N+](=O)[O-]

Energy above the relaxed shape: 18.7 kcal/mol

{"atoms": ["N", "C", "N", "C", "O", "C", "N", "O", "O", "H", "H", "H", "H", "H"],
 "positions": [[-2.034, 2.177, -0.905], [-1.537, 0.979, -0.492], [-0.372, 0.856, -0.246], [0.053, -0.401, 0.167], [-0.712, -1.376, 0.269], [1.484, -0.584, 0.464], [1.89, -1.943, 0.804], [2.127, -2.648, -0.135], [1.854, -2.334, 1.907], [-1.432, 2.964, -0.767], [-2.962, 2.302, -1.174], [-2.241, 0.172, -0.606], [2.078, -0.222, -0.433], [1.691, 0.069, 1.306]],
 "forces": [[34.9, -14.9, 20.5], [-156.3, 39.5, -70.3], [174.3, -12.0, 54.2], [-66.5, -72.2, -6.3], [27.4, 34.1, -0.4], [38.1, 59.6, -17.8], [-26.1, 10.3, -55.5], [18.2, -22.3, -50.6], [-1.1, -6.6, 95.7], [-0.8, 6.6, -4.0], [-29.4, 2.5, -5.2], [-7.0, -11.7, 9.6], [-13.2, -13.5, 27.0], [7.6, 0.6, 3.1]]}